Enthalpies of isomers, computed (gas phase, 298.15 K, ±0.011 eV)

**C7H6F3NO2S**

isomer: ΔH relative to the lowest isomer listed (eV)
- O/N=C(/Cc1cccs1)OC(F)(F)F: 0.047
- O/N=C(\Cc1cccs1)OC(F)(F)F: 0.000

**C12H19BN4O5S**

- O=C([C@]1(B(O)O)NCC[C@@H]2CCCC[C@@H]21)S(=O)(=O)c1nnc[nH]1: 0.265
- O=C([C@]1(B(O)O)NCC[C@H]2CCCC[C@@H]21)S(=O)(=O)c1nnc[nH]1: 0.082
- O=C([C@]1(B(O)O)NCC[C@@H]2CCCC[C@H]21)S(=O)(=O)c1nnc[nH]1: 0.069
- O=C([C@]1(B(O)O)NCC[C@H]2CCCC[C@H]21)S(=O)(=O)c1nnc[nH]1: 0.000

**C11H15NS**

- C/N=C(\CSC)c1ccc(C)cc1: 0.026
- C/N=C(/CSC)c1ccc(C)cc1: 0.000

**C14H15Cl**

- C=CC/C=C(/c1ccc(Cl)cc1)C1CC1: 0.017
- C=CC/C=C(\c1ccc(Cl)cc1)C1CC1: 0.000